Computed bond lengths and angles of N#C/C=C\C=N\c1ccc(F)cc1 (gas phase, atoms numbered as in the SMILES, hydrogens last)

{"bond": "N1#C2", "length_angstrom": 1.159}
{"bond": "C2-C3", "length_angstrom": 1.430}
{"bond": "C3=C4", "length_angstrom": 1.345}
{"bond": "C4-C5", "length_angstrom": 1.452}
{"bond": "C5=N6", "length_angstrom": 1.280}
{"bond": "N6-C7", "length_angstrom": 1.410}
{"bond": "C7:C8", "length_angstrom": 1.395}
{"bond": "C8:C9", "length_angstrom": 1.387}
{"bond": "C9:C10", "length_angstrom": 1.384}
{"bond": "C10-F11", "length_angstrom": 1.342}
{"bond": "C10:C12", "length_angstrom": 1.383}
{"bond": "C12:C13", "length_angstrom": 1.389}
{"bond": "C13:C7", "length_angstrom": 1.397}

{"angle": "N1-C2-C3", "value_degrees": 179.7}
{"angle": "C2-C3-C4", "value_degrees": 122.3}
{"angle": "C3-C4-C5", "value_degrees": 123.6}
{"angle": "C4-C5-N6", "value_degrees": 119.3}
{"angle": "C5-N6-C7", "value_degrees": 118.6}
{"angle": "N6-C7-C8", "value_degrees": 117.1}
{"angle": "N6-C7-C13", "value_degrees": 123.4}
{"angle": "C8-C7-C13", "value_degrees": 119.5}
{"angle": "C7-C8-C9", "value_degrees": 120.6}
{"angle": "C8-C9-C10", "value_degrees": 118.5}
{"angle": "C9-C10-F11", "value_degrees": 118.9}
{"angle": "C9-C10-C12", "value_degrees": 122.3}
{"angle": "F11-C10-C12", "value_degrees": 118.8}
{"angle": "C10-C12-C13", "value_degrees": 118.7}